## Tautomers, calculated (gas phase, 298.15 K, ±0.4 kcal/mol)

| tautomer A | tautomer B | ΔH (A to B) (kcal/mol) | ΔG (A to B) (kcal/mol) | B at equilibrium (%) |
| --- | --- | --- | --- | --- |
| NCN=C(O)OCC=O | NCNC(=O)OCC=O | -17.8 | -18.6 | >99 |
| NCN=C(O)OC=CO | NCNC(=O)OCC=O | -23.2 | -24.6 | >99 |
| NCNC(=O)OC=CO | NCNC(=O)OCC=O | -7.1 | -6.7 | >99 |
| OC(=CF)Nc1cccc(Br)c1 | O=C(CF)Nc1cccc(Br)c1 | -27.5 | -27.3 | >99 |
| OC(CF)=Nc1cccc(Br)c1 | O=C(CF)Nc1cccc(Br)c1 | -14.9 | -14.6 | >99 |
| C=CC(OC=N)OC(=C)O | C=CC(OC=N)OC(C)=O | -25.5 | -26.0 | >99 |